**Geometry and vibrations (computed, gas phase, Å, at the energy minimum)**

C=CS[C@H](C=C)C(=C)C, C8H12S

21
C=CS[C@H](C=C)C(=C)C
H -2.1180 -0.1895 -2.1367
C 0.8306 0.5302 -0.4378
H 0.6407 -1.8387 3.3655
C -0.1407 -0.0659 -1.4300
S 1.3640 -0.7192 0.7829
C 0.3128 2.1449 1.4479
H 1.1880 -0.5666 -3.0331
H 1.7685 0.7174 -0.9726
H -0.0124 3.1274 1.7578
H -0.3376 -1.4602 -3.0477
H 0.9293 -1.8661 -1.8792
C 0.4365 -1.0482 -2.4045
H -1.8423 0.9705 -0.7223
C -0.2352 -1.6884 2.7500
C -1.4366 0.2572 -1.4260
C 0.3713 1.8329 0.1557
H 0.0771 2.5716 -0.5828
H -1.1898 -2.0076 3.1411
H -1.0388 -0.9941 0.9223
C -0.1575 -1.1457 1.5333
H 0.5901 1.4382 2.2164

Vibrational wavenumbers, cm⁻¹: 50, 82, 96, 108, 144, 172, 215, 257, 293, 366, 389, 457, 515, 547, 606, 611, 697, 730, 809, 892, 899, 927, 948, 955, 992, 1002, 1020, 1037, 1049, 1072, 1101, 1228, 1264, 1296, 1324, 1340, 1412, 1421, 1448, 1449, 1486, 1503, 1634, 1689, 1697, 3016, 3033, 3099, 3133, 3142, 3147, 3150, 3159, 3172, 3237, 3245, 3249
Zero-point energy: 460.6 kJ/mol
Entropy at 298.15 K (vibrations below 60 cm^-1 counted as 60): 430.9 J/(mol K)
Rotational constants (GHz): 1.646, 1.132, 0.910

CNc1nnc(C(=O)O[C@](O)(C=O)C(C)(C)C)[nH]1, C10H16N4O4

34
CNc1nnc(C(=O)O[C@](O)(C=O)C(C)(C)C)[nH]1
H 1.7787 -3.2141 -0.6599
H 0.1047 -2.8063 -0.2562
N -1.8802 3.0657 3.8338
H -1.1047 3.4113 4.3736
O 2.5640 -0.8662 -0.7689
H 0.3622 2.8169 2.2038
H -3.9286 2.7159 3.9271
H 2.4318 0.6614 -2.8003
O 1.6221 1.4132 0.3851
H -0.5922 -0.8026 -3.3476
H 1.7998 -1.4218 -3.9791
O 0.5703 1.3889 -2.5082
C -0.4865 1.0732 1.3490
N -2.2933 1.1073 2.5318
N -0.3820 2.1420 2.1985
C 1.4508 0.5986 -2.3003
H 2.8096 -2.3308 -2.8418
C 1.7945 -2.1955 -3.2097
H 2.8437 -0.0588 -0.3192
C -3.0874 2.8045 4.6072
H 1.4722 -3.1222 -3.6833
H 0.4468 -3.9144 -1.5881
H -1.2833 -1.4057 -1.8404
C 0.7920 -3.0176 -1.0734
C 1.3302 -0.5979 -1.3445
N -1.6169 0.4469 1.5309
H -0.8963 -2.5283 -3.1490
H -3.2535 3.6475 5.2711
C 0.5953 0.7601 0.4163
C -0.5715 -1.6247 -2.6334
C -1.5382 2.1212 2.9065
C 0.8296 -1.8606 -2.0710
H -3.0201 1.8833 5.1872
O 0.3365 -0.2904 -0.3476

Vibrational wavenumbers, cm⁻¹: 31, 45, 53, 60, 79, 101, 127, 152, 163, 192, 207, 218, 235, 253, 257, 267, 293, 305, 332, 335, 353, 363, 412, 441, 443, 481, 517, 524, 545, 572, 596, 646, 668, 735, 747, 767, 795, 838, 878, 919, 959, 962, 975, 1015, 1025, 1039, 1047, 1059, 1077, 1116, 1134, 1151, 1172, 1177, 1192, 1267, 1276, 1287, 1322, 1392, 1402, 1405, 1410, 1412, 1439, 1453, 1472, 1487, 1496, 1497, 1500, 1511, 1515, 1522, 1531, 1534, 1569, 1641, 1735, 1795, 2959, 3036, 3043, 3043, 3046, 3107, 3118, 3121, 3127, 3131, 3137, 3140, 3163, 3611, 3660, 3744
Zero-point energy: 718.4 kJ/mol
Entropy at 298.15 K (vibrations below 60 cm^-1 counted as 60): 583.8 J/(mol K)
Rotational constants (GHz): 1.053, 0.200, 0.190

C/C(=C/S)CC#N, C5H7NS

14
C/C(=C/S)CC#N
H -0.5023 0.1130 -2.1157
H 0.6104 1.2101 1.4073
H -1.2496 -1.3573 -1.4816
C 0.2658 -1.2730 0.6229
N 1.5589 2.4951 -1.3140
C -0.1947 -0.1947 -0.0198
C 0.1014 1.2090 0.4447
H 0.9275 -2.3331 2.5795
H 0.0165 -2.2597 0.2572
C 0.9238 1.9363 -0.5260
H -1.9663 0.2261 -1.1503
S 1.3680 -1.2162 1.9933
C -1.0257 -0.3166 -1.2599
H -0.8337 1.7609 0.5623

Vibrational wavenumbers, cm⁻¹: 38, 133, 144, 179, 220, 250, 342, 364, 420, 455, 585, 761, 832, 876, 932, 942, 980, 1062, 1068, 1184, 1255, 1313, 1354, 1424, 1472, 1489, 1498, 1690, 2296, 2714, 3030, 3047, 3092, 3110, 3133, 3184
Zero-point energy: 280.3 kJ/mol
Entropy at 298.15 K (vibrations below 60 cm^-1 counted as 60): 379.1 J/(mol K)
Rotational constants (GHz): 3.227, 1.344, 1.034

C[C@]12CSCC[C@H]1CS[C@H]([N+](=O)[O-])C2, C9H15NO2S2

29
C[C@]12CSCC[C@H]1CS[C@H]([N+](=O)[O-])C2
H -0.3498 0.7442 -2.5935
C 1.8483 0.0818 0.7268
H 1.2606 0.6779 -1.8902
H -1.7016 2.0402 -0.3278
S -2.7606 0.4391 1.0803
N 1.4322 -1.8563 -2.0434
H 0.2371 2.0754 -1.5941
C -0.5344 -1.1766 -0.6511
H 2.4163 0.4411 -0.1281
H -1.0764 -1.3724 -1.5786
C -0.3854 0.3387 -0.4650
H 0.4519 0.6822 2.9237
H 2.4070 0.3352 1.6282
C 0.2359 0.9901 -1.7064
C 0.7483 -2.0042 -0.6765
C -1.7915 0.9511 -0.3489
C 0.4486 0.6925 0.7883
H -1.1391 -1.5754 0.1632
H -1.5020 2.0859 2.2708
H 0.5860 1.7816 0.7639
O 0.7833 -2.2761 -2.9892
H 0.4873 -3.0601 -0.6583
H -2.3796 0.6880 -1.2298
C -1.5756 0.9969 2.3196
S 1.8495 -1.7275 0.6927
H -0.3153 -0.7330 2.2280
O 2.5317 -1.3410 -2.1171
H -1.9965 0.7327 3.2882
C -0.2165 0.3479 2.1244

Vibrational wavenumbers, cm⁻¹: 58, 79, 116, 130, 150, 220, 252, 262, 272, 301, 338, 351, 363, 384, 406, 412, 450, 515, 539, 619, 634, 668, 702, 724, 758, 786, 804, 838, 845, 867, 903, 941, 950, 981, 1003, 1028, 1048, 1061, 1086, 1130, 1147, 1161, 1183, 1206, 1228, 1259, 1270, 1291, 1296, 1313, 1326, 1330, 1332, 1368, 1385, 1396, 1398, 1420, 1460, 1473, 1477, 1481, 1496, 1507, 1525, 1610, 2986, 3021, 3025, 3034, 3036, 3050, 3066, 3088, 3090, 3102, 3103, 3109, 3111, 3122, 3146
Zero-point energy: 630.4 kJ/mol
Entropy at 298.15 K (vibrations below 60 cm^-1 counted as 60): 471.1 J/(mol K)
Rotational constants (GHz): 0.988, 0.420, 0.360

OC[C@H]1CCC[C@H](CO)N1, C7H15NO2

25
OC[C@H]1CCC[C@H](CO)N1
H -0.4187 1.1482 -1.7920
H -0.3585 -2.3407 -0.2059
H 1.0845 2.2470 2.2689
H 1.2034 0.9532 -2.4176
H 1.3950 -1.2769 -1.4044
N 0.1099 -0.6614 0.9101
C -1.9159 -0.9428 -0.4966
H -0.7163 1.3171 0.8395
H -2.4519 -1.2330 0.4138
H -0.4629 -0.9361 1.7007
H -3.3124 -1.5059 -1.7360
C 0.8852 1.1762 2.2378
C 1.1120 1.2223 -0.2767
H 2.1221 0.8381 -0.1249
H 1.1744 2.3117 -0.2949
H -2.0721 0.1277 -0.6545
H 1.9822 -0.3747 2.0759
O 2.1129 0.5086 2.4410
H -0.0472 -1.2293 -2.4165
H 0.1825 0.9410 3.0476
C -0.4350 -1.2565 -0.3121
O -2.3803 -1.6880 -1.6127
C 0.2525 0.7991 0.9060
C 0.5503 0.6851 -1.5867
C 0.4043 -0.8298 -1.5099

Vibrational wavenumbers, cm⁻¹: 76, 98, 126, 152, 226, 248, 286, 307, 313, 388, 402, 473, 512, 537, 601, 686, 796, 799, 846, 885, 902, 953, 975, 977, 1030, 1053, 1082, 1089, 1106, 1127, 1150, 1164, 1206, 1216, 1245, 1258, 1269, 1306, 1317, 1353, 1364, 1372, 1374, 1387, 1396, 1420, 1448, 1455, 1483, 1493, 1500, 1506, 1523, 1531, 2946, 2981, 2997, 3028, 3039, 3043, 3047, 3060, 3081, 3090, 3095, 3111, 3491, 3752, 3861
Zero-point energy: 594.6 kJ/mol
Entropy at 298.15 K (vibrations below 60 cm^-1 counted as 60): 412.2 J/(mol K)
Rotational constants (GHz): 2.447, 0.815, 0.712

NNc1sncc1N(Cc1ncccn1)Cc1nnncc1Cl, C12H12ClN9S

35
NNc1sncc1N(Cc1ncccn1)Cc1nnncc1Cl
H 1.0064 2.7126 5.0797
H -0.9194 2.8730 -3.3180
N -0.5716 -0.3468 0.2927
C 2.2345 -1.5878 -3.0304
C 0.5240 2.0726 4.3573
N -0.9985 1.4215 -1.9835
N 1.7560 0.3549 -1.2733
N 2.5152 -0.3238 -3.3385
C 1.4196 -0.8990 -0.9289
H 1.3119 -0.5757 1.1669
H -0.3224 1.6196 -1.2540
H 2.4481 -2.3282 -3.7880
H 1.3295 0.2181 5.1046
H -1.4140 -1.4017 1.9443
H 0.3176 1.8012 -3.4437
C -1.3287 -0.3852 1.5419
S -2.2236 -0.6946 -3.2114
C 1.6760 -1.9350 -1.8134
N -0.9122 1.8055 2.4744
C -0.6743 0.4933 2.5734
H 0.5943 -2.1039 0.6378
C 0.6990 0.6996 4.3685
H -0.5033 3.6452 3.2948
C -0.3087 2.5831 3.3706
N -0.6814 1.8925 -3.2804
N 2.2818 0.6276 -2.4492
Cl 1.3062 -3.5742 -1.4770
C -1.9162 -1.9798 -1.1636
C -1.3112 -0.7331 -0.8612
H -2.3206 0.0058 1.3291
N -2.4431 -2.1098 -2.3630
C 0.7107 -1.0437 0.3869
N 0.1048 -0.1027 3.4801
C -1.4238 0.1219 -1.9401
H -1.9628 -2.8229 -0.4854

Vibrational wavenumbers, cm⁻¹: 17, 21, 28, 36, 48, 71, 79, 98, 114, 147, 156, 159, 193, 232, 246, 267, 298, 324, 360, 371, 392, 404, 430, 447, 458, 484, 520, 540, 558, 572, 622, 640, 644, 682, 712, 720, 742, 749, 788, 804, 818, 819, 884, 892, 902, 923, 952, 966, 981, 1003, 1005, 1010, 1010, 1016, 1075, 1095, 1110, 1128, 1145, 1155, 1166, 1202, 1227, 1250, 1258, 1263, 1300, 1314, 1317, 1327, 1348, 1365, 1395, 1400, 1425, 1454, 1470, 1473, 1488, 1500, 1510, 1555, 1580, 1602, 1612, 1621, 1696, 2997, 3010, 3091, 3123, 3176, 3177, 3181, 3207, 3221, 3450, 3498, 3580
Zero-point energy: 669.3 kJ/mol
Entropy at 298.15 K (vibrations below 60 cm^-1 counted as 60): 621.4 J/(mol K)
Rotational constants (GHz): 0.329, 0.166, 0.154